Computed enthalpies of isomers (isolated molecules, 298.15 K, machine-learned potential, ±0.009 eV)

C7H9ClO4:

| isomer | relative enthalpy (eV) |
| --- | --- |
| O=C(O)C/C(O)=C\C(=O)CCCl | 0.225 |
| O=C(O)C/C(O)=C/C(=O)CCCl | 0.000 |

C8H17N:

| isomer | relative enthalpy (eV) |
| --- | --- |
| C[C@@H]1CCCC[C@H]1CN | 0.000 |
| C[C@@H]1CCCC[C@@H]1CN | 0.049 |